Conformers of COC(=O)C[C@@H](O)[C@H](O)c1cccs1, calculated (isolated molecules, atoms numbered as in the SMILES, hydrogens last, from a machine-learned potential, ±0.4 kJ/mol)

conformer  shape                                                                                                                                                     ΔE (kJ/mol)
1          C1-O2-C3-O4 1°; O2-C3-C5-C6 -157°; C3-C5-C6-O7 -60°; C5-C6-O7-H21 50°; C5-C6-C8-O9 -179°; hydrogen bond O7-H···O4 1.99 Å; hydrogen bond O9-H···O7 2.16 Å  0.0
2          C1-O2-C3-O4 -2°; O2-C3-C5-C6 -146°; C3-C5-C6-O7 -50°; C5-C6-O7-H21 38°; C5-C6-C8-O9 63°; hydrogen bond O7-H···O4 1.91 Å                                   2.6
3          C1-O2-C3-O4 2°; O2-C3-C5-C6 119°; C3-C5-C6-O7 -58°; C5-C6-O7-H21 171°; C5-C6-C8-O9 -179°; hydrogen bond O7-H···O9 2.17 Å                                  3.1
4          C1-O2-C3-O4 -2°; O2-C3-C5-C6 160°; C3-C5-C6-O7 63°; C5-C6-O7-H21 -56°; C5-C6-C8-O9 67°; hydrogen bond O7-H···O4 2.02 Å                                    4.0